# Electron affinities of radicals, computed (isolated molecules, 298.15 K, ±2 kJ/mol)

radical	anion	electron affinity (kJ/mol)
C=CC[N]C(=O)C(N)C(C)=O	C=CC[N-]C(=O)C(N)C(C)=O	328.5
C=CCNC(=O)[C](N)C(C)=O	C=CCNC(=O)[C-](N)C(C)=O	204.3
C=CCNC(=O)C([NH])C(C)=O	C=CCNC(=O)C([NH-])C(C)=O	195.9
[CH2]C(=O)C(N)C(=O)NCC=C	C=CCNC(=O)C(N)C([CH2-])=O	234.2